**Reaction energies, calculated (gas phase, 298.15 K, ±1.7 to 4 kJ/mol)**

reaction: type, ΔH (kJ/mol), Gibbs energy of reaction (kJ/mol), log10 K
CC(=O)CC(=O)[Si](C)(C)C + C#N ⇌ CC(O)(C#N)CC(=O)[Si](C)(C)C: addition of hydrogen cyanide to the carbonyl group, -52, -2, 0.3
CC(=O)CC(=O)[Si](C)(C)C + CN ⇌ CN=C(C)CC(=O)[Si](C)(C)C + O: imine formation with methylamine, -4, 1, -0.1
CC(=O)CC(=O)[Si](C)(C)C + C#N ⇌ CC(=O)CC(O)(C#N)[Si](C)(C)C: addition of hydrogen cyanide to the carbonyl group, -76, -27, 4.8
CC(=O)CC(=O)[Si](C)(C)C + ClCl ⇌ C[Si](C)(C)C(=O)CC(=O)CCl + Cl: chlorination of a saturated carbon, -105, -102, 17.8
CC(=O)CC(=O)c1ccc(C(F)(F)F)cc1 + [H][H] ⇌ CC(=O)CC(O)c1ccc(C(F)(F)F)cc1: hydrogenation of the C=O bond, -69, -33, 5.7
CC(=O)CC(=O)c1ccc(C(F)(F)F)cc1 + CO ⇌ COC(C)(O)CC(=O)c1ccc(C(F)(F)F)cc1: addition of methanol to the carbonyl group, -47, 11, -2.0
CC(=O)CC(=O)c1ccc(C(F)(F)F)cc1 + [H][H] ⇌ CC(O)CC(=O)c1ccc(C(F)(F)F)cc1: hydrogenation of the C=O bond, -70, -31, 5.4
CC(=O)CC(=O)c1ccc(C(F)(F)F)cc1 + C#N ⇌ CC(O)(C#N)CC(=O)c1ccc(C(F)(F)F)cc1: addition of hydrogen cyanide to the carbonyl group, -51, 0, 0.0
CC(=O)CC(N)=O + CO ⇌ COC(C)(O)CC(N)=O: addition of methanol to the carbonyl group, -48, 10, -1.7
CC(=O)CC(N)=O + O ⇌ CC(=O)CC(=O)O + N: hydrolysis of the C(=O)-N bond, 14, 14, -2.5
CC(=O)CC(N)=O + C#N ⇌ CC(O)(C#N)CC(N)=O: addition of hydrogen cyanide to the carbonyl group, -52, -2, 0.4
CC(=O)CC(N)=O + ClCl ⇌ CC(=O)C(Cl)C(N)=O + Cl: chlorination of a saturated carbon, -103, -100, 17.6
CC(=O)CCC(=O)CCO + C ⇌ CC=O + CCCC(=O)CCO: exchange of groups with methane, 53, 40, -6.9
CC(=O)CCC(=O)CCO + NO ⇌ CC(=O)CCC(CCO)=NO + O: oxime formation, -41, -34, 5.9
CC(=O)CCC(=O)CCO + ClCl ⇌ CC(=O)C(Cl)CC(=O)CCO + Cl: chlorination of a saturated carbon, -109, -109, 19.1
CC(=O)CCC(=O)CCO + CO ⇌ COC(C)(O)CCC(=O)CCO: addition of methanol to the carbonyl group, -23, 30, -5.3
CC(=O)CCC(=O)c1ccc(C#N)cc1 + O[N+](=O)[O-] ⇌ CC(=O)CCC(=O)c1ccc(C#N)cc1[N+](=O)[O-] + O: nitration of the aromatic ring with nitric acid, -101, -95, 16.6
CC(=O)CCC(=O)c1ccc(C#N)cc1 + NO ⇌ CC(=O)CCC(=NO)c1ccc(C#N)cc1 + O: oxime formation, -39, -31, 5.4
CC(=O)CCC(=O)c1ccc(C#N)cc1 + NO ⇌ CC(CCC(=O)c1ccc(C#N)cc1)=NO + O: oxime formation, -40, -35, 6.1
CC(=O)CCC(=O)c1ccc(C#N)cc1 + O ⇌ CC(=O)CCC(=O)c1ccc(C(N)=O)cc1: addition of water to the C≡N bond, -76, -28, 4.8
CC(=O)CCC(=O)c1ccccc1 + CO ⇌ COC(O)(CCC(C)=O)c1ccccc1: addition of methanol to the carbonyl group, -35, 21, -3.7
CC(=O)CCC(=O)c1ccccc1 + C ⇌ CC(=O)c1ccccc1 + CCC(C)=O: exchange of groups with methane, 18, 3, -0.6
CC(=O)CCC(=O)c1ccccc1 + O[N+](=O)[O-] ⇌ CC(=O)CCC(=O)c1ccc([N+](=O)[O-])cc1 + O: nitration of the aromatic ring with nitric acid, -123, -117, 20.4
CC(=O)CCC(=O)c1ccccc1 + ClCl ⇌ CC(=O)C(Cl)CC(=O)c1ccccc1 + Cl: chlorination of a saturated carbon, -116, -113, 19.8
CC(=O)CCl + ClCl ⇌ O=C(CCl)CCl + Cl: chlorination of a saturated carbon, -101, -97, 16.9
CC(=O)CCl + NO ⇌ CC(CCl)=NO + O: oxime formation, -52, -45, 7.9
CC(=O)CCl + C ⇌ CC(C)=O + CCl: exchange of groups with methane, 4, -1, 0.3
CC(=O)CCl + [H][H] ⇌ CC(O)CCl: hydrogenation of the C=O bond, -75, -36, 6.3
CC(=O)CF + [H][H] ⇌ CC(O)CF: hydrogenation of the C=O bond, -72, -32, 5.7
CC(=O)CF + ClCl ⇌ O=C(CF)CCl + Cl: chlorination of a saturated carbon, -97, -94, 16.4
CC(=O)CF + C ⇌ CC + O=CCF: exchange of groups with methane, 46, 43, -7.6
CC(=O)CF + CN ⇌ CN=C(C)CF + O: imine formation with methylamine, -4, 0, 0.0
CC(=O)CN + NO ⇌ CC(CN)=NO + O: oxime formation, -42, -33, 5.9
CC(=O)CN + ClCl ⇌ NCC(=O)CCl + Cl: chlorination of a saturated carbon, -101, -98, 17.1
CC(=O)CN + CN ⇌ CN=C(C)CN + O: imine formation with methylamine, -1, 4, -0.7
CC(=O)CN + ClCl ⇌ CC(=O)C(N)Cl + Cl: chlorination of a saturated carbon, -139, -133, 23.3
CC(=O)Cc1ccc(C#N)cc1 + O[N+](=O)[O-] ⇌ CC(=O)Cc1ccc(C#N)cc1[N+](=O)[O-] + O: nitration of the aromatic ring with nitric acid, -114, -105, 18.5
CC(=O)Cc1ccc(C#N)cc1 + O ⇌ CC(O)(O)Cc1ccc(C#N)cc1: hydration of the carbonyl group, -31, 21, -3.7
CC(=O)Cc1ccc(C#N)cc1 + ClCl ⇌ CC(=O)Cc1ccc(C#N)c(Cl)c1 + Cl: chlorination of the aromatic ring, -114, -111, 19.5
CC(=O)Cc1ccc(C#N)cc1 + NO ⇌ CC(Cc1ccc(C#N)cc1)=NO + O: oxime formation, -49, -43, 7.5
CC(=O)Cl + ClCl ⇌ O=C(Cl)CCl + Cl: chlorination of a saturated carbon, -94, -92, 16.2
CC(=O)Cl + O ⇌ CC(=O)O + Cl: hydrolysis of the acyl chloride, -40, -37, 6.5
CC(=O)Cl + C ⇌ CC + O=CCl: exchange of groups with methane, 47, 45, -7.9
CC(=O)F + C ⇌ CC + O=CF: exchange of groups with methane, 47, 45, -7.8
CC(=O)F + ClCl ⇌ O=C(F)CCl + Cl: chlorination of a saturated carbon, -86, -85, 14.8